# Calculated conformers (isolated molecules, atoms numbered as in the SMILES, hydrogens last, ±0.1 kcal/mol)

## CS(=O)(=O)[C@@H]1[C@@H](NC(=O)N[C@@H]2C[C@H]3CCN[C@H]3[C@H](S)N2)[C@H]1C(=O)O

conformer  shape                                                                                                                                                                                                                  ΔE (kcal/mol)
1          C1-S2-C5-C6 -83°; C5-C6-N7-C8 -47°; C6-N7-C8-O9 -20°; N7-C8-N10-C11 10°; C8-N10-C11-C12 69°; N10 on C11 equatorial; C14 on C13 axial; N16 on C17 equatorial; S19 on C18 equatorial; hydrogen bond N7-H···N20 1.98 Å    0.00
2          C1-S2-C5-C6 -79°; C5-C6-N7-C8 -80°; C6-N7-C8-O9 -10°; N7-C8-N10-C11 -11°; C8-N10-C11-C12 -82°; N10 on C11 equatorial; C14 on C13 axial; N16 on C17 equatorial; S19 on C18 equatorial; hydrogen bond N7-H···O23 2.04 Å  0.60
3          C1-S2-C5-C6 149°; C5-C6-N7-C8 128°; C6-N7-C8-O9 16°; N7-C8-N10-C11 -8°; C8-N10-C11-C12 -175°; hydrogen bond N7-H···N20 2.00 Å                                                                                          3.90
4          C1-S2-C5-C6 -78°; C5-C6-N7-C8 -84°; C6-N7-C8-O9 -14°; N7-C8-N10-C11 -168°; C8-N10-C11-C12 -176°; hydrogen bond N7-H···O23 2.06 Å                                                                                       3.93
5          C1-S2-C5-C6 -78°; C5-C6-N7-C8 -82°; C6-N7-C8-O9 -13°; N7-C8-N10-C11 -166°; C8-N10-C11-C12 -175°; hydrogen bond N7-H···O23 2.06 Å                                                                                       4.59

## CS(=O)(=O)[C@@H]1[C@@H](NC(=O)N[C@H]2C[C@@H]3CCN[C@H]3[C@@H](S)N2)[C@@H]1C(=O)O

conformer  shape                                                                                                                                                                           ΔE (kcal/mol)
1          C1-S2-C5-C6 -76°; C5-C6-N7-C8 -77°; C6-N7-C8-O9 15°; N7-C8-N10-C11 -169°; C8-N10-C11-C12 76°; N10 on C11 axial; C14 on C13 equatorial; N16 on C17 equatorial; S19 on C18 axial  0.00
2          C1-S2-C5-C6 0°; C5-C6-N7-C8 151°; C6-N7-C8-O9 -10°; N7-C8-N10-C11 168°; C8-N10-C11-C12 174°; N10 on C11 axial; C14 on C13 equatorial; N16 on C17 equatorial; S19 on C18 axial   0.73
3          C1-S2-C5-C6 148°; C5-C6-N7-C8 137°; C6-N7-C8-O9 -18°; N7-C8-N10-C11 14°; C8-N10-C11-C12 72°; N10 on C11 axial; C14 on C13 equatorial; N16 on C17 equatorial; S19 on C18 axial   3.76
4          C1-S2-C5-C6 153°; C5-C6-N7-C8 127°; C6-N7-C8-O9 -12°; N7-C8-N10-C11 23°; C8-N10-C11-C12 163°; hydrogen bond N7-H···N20 2.05 Å                                                   7.38
5          C1-S2-C5-C6 148°; C5-C6-N7-C8 36°; C6-N7-C8-O9 4°; N7-C8-N10-C11 -172°; C8-N10-C11-C12 -70°                                                                                     7.84

## CS(=O)(=O)[C@@H]1[C@@H](NCN)CCC[C@@H]2CCCC[C@@H]3CN[C@@]231

conformer  shape                                                                                                    ΔE (kcal/mol)
1          C1-S2-C5-C6 -65°; C5-C6-N7-C8 -95°; C6-N7-C8-N9 74°; N7-C8-N9-H30 69°; hydrogen bond N20-H···N7 1.98 Å   0.00
2          C1-S2-C5-C6 -63°; C5-C6-N7-C8 63°; C6-N7-C8-N9 -102°; N7-C8-N9-H30 179°                                  2.59
3          C1-S2-C5-C6 -106°; C5-C6-N7-C8 -61°; C6-N7-C8-N9 -64°; N7-C8-N9-H30 -55°                                 5.64
4          C1-S2-C5-C6 -156°; C5-C6-N7-C8 -91°; C6-N7-C8-N9 78°; N7-C8-N9-H30 76°; hydrogen bond N20-H···N7 1.90 Å  5.72
5          C1-S2-C5-C6 -48°; C5-C6-N7-C8 -170°; C6-N7-C8-N9 68°; N7-C8-N9-H30 45°; hydrogen bond N7-H···N20 1.99 Å  6.84

## CS(=O)(=O)[C@@H]1[C@@H](NCN)CCC[C@H]2CCCC[C@H]3CN[C@]231

conformer  shape                                                                                                   ΔE (kcal/mol)
1          C1-S2-C5-C6 62°; C5-C6-N7-C8 -91°; C6-N7-C8-N9 84°; N7-C8-N9-H30 -75°; hydrogen bond N9-H···O4 2.17 Å   0.00
2          C1-S2-C5-C6 64°; C5-C6-N7-C8 -169°; C6-N7-C8-N9 168°; N7-C8-N9-H30 -66°                                 0.03
3          C1-S2-C5-C6 62°; C5-C6-N7-C8 -80°; C6-N7-C8-N9 81°; N7-C8-N9-H30 -111°; hydrogen bond N9-H···O4 2.26 Å  0.12
4          C1-S2-C5-C6 -68°; C5-C6-N7-C8 -156°; C6-N7-C8-N9 76°; N7-C8-N9-H30 -166°                                4.51

## CS(=O)(=O)[C@@H]1[C@H](NCN)CCC[C@@H]2CCCC[C@H]3CN[C@]231

conformer  shape                                                                                                                                     ΔE (kcal/mol)
1          C1-S2-C5-C6 -53°; C5-C6-N7-C8 162°; C6-N7-C8-N9 -58°; N7-C8-N9-H30 -81°; hydrogen bond N7-H···O3 2.03 Å                                   0.00
2          C1-S2-C5-C6 -165°; C5-C6-N7-C8 167°; C6-N7-C8-N9 -57°; N7-C8-N9-H30 65°; hydrogen bond N7-H···O4 2.11 Å                                   3.27
3          C1-S2-C5-C6 -165°; C5-C6-N7-C8 162°; C6-N7-C8-N9 92°; N7-C8-N9-H30 180°; hydrogen bond N7-H···O4 2.01 Å; hydrogen bond N20-H···N7 2.15 Å  4.59
4          C1-S2-C5-C6 -99°; C5-C6-N7-C8 141°; C6-N7-C8-N9 62°; N7-C8-N9-H30 -62°; hydrogen bond N7-H···O4 2.20 Å; hydrogen bond N20-H···O3 2.01 Å   4.78
5          C1-S2-C5-C6 -79°; C5-C6-N7-C8 144°; C6-N7-C8-N9 -75°; N7-C8-N9-H30 170°                                                                   5.70

## CS(=O)(=O)[C@@H]1[C@@H](O)C[C@@H](C(=O)O)CC[C@H]1OC(F)(F)F

conformer  shape                                                                                                                                 ΔE (kcal/mol)
1          C1-S2-C5-C6 -154°; C5-C6-O7-H26 -63°; C8-C9-C10-O11 17°; C9-C10-O12-H30 -178°; C14-C15-O16-C17 -132°; hydrogen bond O7-H···O4 1.97 Å  0.00
2          C1-S2-C5-C6 -75°; C5-C6-O7-H26 179°; C8-C9-C10-O11 7°; C9-C10-O12-H30 -180°; C14-C15-O16-C17 -131°                                    1.98
3          C1-S2-C5-C6 -149°; C5-C6-O7-H26 -66°; C8-C9-C10-O11 104°; C9-C10-O12-H30 178°; C14-C15-O16-C17 -89°; hydrogen bond O7-H···O4 1.91 Å   2.09
4          C1-S2-C5-C6 -135°; C5-C6-O7-H26 -63°; C8-C9-C10-O11 32°; C9-C10-O12-H30 -177°; C14-C15-O16-C17 -71°; hydrogen bond O7-H···O3 1.83 Å   2.72
5          C1-S2-C5-C6 -79°; C5-C6-O7-H26 -174°; C8-C9-C10-O11 -124°; C9-C10-O12-H30 179°; C14-C15-O16-C17 -132°                                 2.85